Enthalpies of isomers (computed, gas phase, 298.15 K, ±0.19 kcal/mol)

C7H8N2:

isomer,ΔH relative to the lowest isomer listed (kcal/mol)
C=CC/C=C/C=N/C#N,0.0
C=CC/C=C/C=N\C#N,0.3
C=CC/C=C\C=N\C#N,2.2
C=CC/C=C\C=N/C#N,2.6

C9H14:

isomer,ΔH relative to the lowest isomer listed (kcal/mol)
CC#C/C=C\CC(C)C,0.0
CC#C/C=C/CC(C)C,0.5